Computed enthalpies of homolysis (isolated molecules, 298.15 K, some bonds left out, ±2 kJ/mol)

COOCc1ccncc1

bond: radicals formed, enthalpy of homolysis (kJ/mol)
- O-O: C[O] + [O]Cc1ccncc1, 162
- C-O: CO[O] + [CH2]c1ccncc1, 237
- C-O: [CH3] + [O]OCc1ccncc1, 286
- C-H: COOCc1c[c]ncc1 + [H], 449
- C-H: COOCc1[c]cncc1 + [H], 474

CSC1CCCC(C#N)N1

- C-S: C[S] + N#CC1CCC[CH]N1, 283
- C-S: [CH3] + N#CC1CCCC([S])N1, 311
- C-H: CSC1CCC[C](C#N)N1 + [H], 347
- C-H: CS[C]1CCCC(C#N)N1 + [H], 376
- C-H: [CH2]SC1CCCC(C#N)N1 + [H], 391
- N-H: CSC1CCCC(C#N)[N]1 + [H], 407
- C-H: CSC1C[CH]CC(C#N)N1 + [H], 415
- C-H: CSC1[CH]CCC(C#N)N1 + [H], 416
- C-H: CSC1CC[CH]C(C#N)N1 + [H], 423
- C-C: CSC1CCC[CH]N1 + [C]#N, 469